**Electron affinities of radicals, computed (isolated molecules, 298.15 K, from a machine-learned potential, ±2 kJ/mol)**

radical: anion | electron affinity (kJ/mol)
c1noc2c1C[N]CC2: c1noc2c1C[N-]CC2 | 129
c1nsc2c1CC[N]C2: c1nsc2c1CC[N-]C2 | 131
c1nsc2c1C[N]CN2: c1nsc2c1C[N-]CN2 | 156
c1nsc2c1CNC[N]2: c1nsc2c1CNC[N-]2 | 196
c1nsc2c1[N]CC2: c1nsc2c1[N-]CC2 | 135